Conformers of CC#C[C@@H]1C(=O)NC(=O)[C@@H]1c1ccc(C)cc1, calculated (gas phase, atoms numbered as in the SMILES, hydrogens last, from a machine-learned potential, ±0.4 kJ/mol)

conformer	shape	ΔE (kJ/mol)
1	C8-C10-C11-C12 123°	0.00
2	C8-C10-C11-C12 145°	0.33
3	C8-C10-C11-C12 146°	0.43
4	C8-C10-C11-C12 -35°	0.81